## Reaction energies (calculated, isolated molecules, 298.15 K, machine-learned potential, ±4 kJ/mol)

reaction: reaction enthalpy (kJ/mol), Gibbs energy of reaction (kJ/mol)
- CC(=O)CCCCC=O + CO = COC(C)(O)CCCCC=O: -31, 27
- CC(=O)CCCCC=O + ClCl = CC(=O)CCC(Cl)CC=O + Cl: -132, -124
- CC(=O)CCCCC=O + O = CC(O)(O)CCCCC=O: -20, 31
- CC(=O)CCCCC=O + NO = CC(CCCCC=O)=NO + O: -44, -36
- CC(=O)CCCCC=O + OO = CC(=O)CCCCC(=O)O + O: -375, -364
- CC(=O)CCCCC=O + C#N = CC(O)(C#N)CCCCC=O: -51, 6
- CC(=O)CCCCC=O + [H][H] = CC(O)CCCCC=O: -54, -15
- CC(=O)CCCCC=O + CN = CN=C(C)CCCCC=O + O: -1, 8
- O=C(O)N1CCN(Cc2ccccc2)CC1 + ClCl = O=C(O)N1CCN(Cc2ccccc2)C(Cl)C1 + Cl: -126, -125
- O=C(O)N1CCN(Cc2ccccc2)CC1 + C = CN1CCN(C(=O)O)CC1 + Cc1ccccc1: 18, 5
- O=C(O)N1CCN(Cc2ccccc2)CC1 + ClCl = O=C(O)N1CCN(Cc2ccccc2)CC1Cl + Cl: -132, -128
- O=C(O)N1CCN(Cc2ccccc2)CC1 + CN = CNC(=O)N1CCN(Cc2ccccc2)CC1 + O: -11, -5
- O=C(O)N1CCN(Cc2ccccc2)CC1 + O[N+](=O)[O-] = O=C(O)N1CCN(Cc2ccc([N+](=O)[O-])cc2)CC1 + O: -128, -121
- O=C(O)N1CCN(Cc2ccccc2)CC1 + O[N+](=O)[O-] = O=C(O)N1CCN(Cc2cccc([N+](=O)[O-])c2)CC1 + O: -128, -121
- O=C(O)N1CCN(Cc2ccccc2)CC1 + CO = COC(=O)N1CCN(Cc2ccccc2)CC1 + O: -17, -11
- O=C(O)N1CCN(Cc2ccccc2)CC1 + ClCl = O=C(O)N1CCN(Cc2cccc(Cl)c2)CC1 + Cl: -124, -120
- NCc1cccc(C(=O)C[N+](=O)[O-])c1 + O = NCc1cccc(C(O)(O)C[N+](=O)[O-])c1: -32, 19
- NCc1cccc(C(=O)C[N+](=O)[O-])c1 + C#N = N#CC(O)(C[N+](=O)[O-])c1cccc(CN)c1: -40, 10
- NCc1cccc(C(=O)C[N+](=O)[O-])c1 + ClCl = NC(Cl)c1cccc(C(=O)C[N+](=O)[O-])c1 + Cl: -140, -134
- NCc1cccc(C(=O)C[N+](=O)[O-])c1 + CN = CN=C(C[N+](=O)[O-])c1cccc(CN)c1 + O: -8, -2
- NCc1cccc(C(=O)C[N+](=O)[O-])c1 + NO = NCc1cccc(C(C[N+](=O)[O-])=NO)c1 + O: -45, -37
- NCc1cccc(C(=O)C[N+](=O)[O-])c1 + O[N+](=O)[O-] = NCc1cc(C(=O)C[N+](=O)[O-])cc([N+](=O)[O-])c1 + O: -120, -113
- NCc1cccc(C(=O)C[N+](=O)[O-])c1 + ClCl = NCc1cc(Cl)cc(C(=O)C[N+](=O)[O-])c1 + Cl: -119, -116
- NCc1cccc(C(=O)C[N+](=O)[O-])c1 + 3 [H][H] = NCC(=O)c1cccc(CN)c1 + 2 O: -451, -439